Enthalpies of homolysis (computed, gas phase, 298.15 K, ±0.4 kcal/mol)

**O=C(CO)CCF**

| bond | radicals formed | enthalpy of homolysis (kcal/mol) |
| --- | --- | --- |
| C-C | O=[C]CCF + [CH2]O | 82.8 |
| C-O | [CH2]C(=O)CCF + [OH] (hydroxyl radical) | 89.6 |
| C-C | O=[C]CO + [CH2]CF | 86.5 |
| C-C | [CH2]C(=O)CO + [CH2]F | 85.3 |
| C-F | [CH2]CC(=O)CO + [F] (fluorine atom) | 112.0 |
| C-H | O=C([CH]O)CCF + [H] (hydrogen atom) | 80.2 |
| O-H | [O]CC(=O)CCF + [H] (hydrogen atom) | 107.9 |
| C-H | O=C([CH]CF)CO + [H] (hydrogen atom) | 93.4 |
| C-H | O=C(CO)C[CH]F + [H] (hydrogen atom) | 100.1 |

**NN1CCCCC1**

| bond | radicals formed | enthalpy of homolysis (kcal/mol) |
| --- | --- | --- |
| N-N | [NH2] (amino radical) + C1CC[N]CC1 | 64.2 |
| N-H | [NH]N1CCCCC1 + [H] (hydrogen atom) | 81.2 |
| C-H | NN1[CH]CCCC1 + [H] (hydrogen atom) | 92.8 |
| C-H | NN1C[CH]CCC1 + [H] (hydrogen atom) | 100.2 |
| C-H | NN1CC[CH]CC1 + [H] (hydrogen atom) | 99.3 |

**COCC1CN1P(C)C**

| bond | radicals formed | enthalpy of homolysis (kcal/mol) |
| --- | --- | --- |
| C-O | [CH3] (methyl radical) + CP(C)N1CC1C[O] | 84.0 |
| C-O | C[O] (methoxy radical) + [CH2]C1CN1P(C)C | 83.6 |
| C-C | [CH2]OC + CP(C)N1[CH]C1 | 91.8 |
| N-P | COCC1C[N]1 + C[P]C | 73.1 |
| C-P | COCC1CN1[P]C + [CH3] (methyl radical) | 72.4 |
| C-H | [CH2]OCC1CN1P(C)C + [H] (hydrogen atom) | 96.3 |
| C-H | CO[CH]C1CN1P(C)C + [H] (hydrogen atom) | 94.1 |
| C-H | COC[C]1CN1P(C)C + [H] (hydrogen atom) | 102.4 |
| C-H | COCC1[CH]N1P(C)C + [H] (hydrogen atom) | 102.7 |
| C-H | [CH2]P(C)N1CC1COC + [H] (hydrogen atom) | 99.0 |

**COC(=O)NCC(N)=O**

| bond | radicals formed | enthalpy of homolysis (kcal/mol) |
| --- | --- | --- |
| C-O | [CH3] (methyl radical) + NC(=O)CNC([O])=O | 88.3 |
| C-O | C[O] (methoxy radical) + NC(=O)CN[C]=O | 100.1 |
| C-N | CO[C]=O + [NH]CC(N)=O | 100.7 |
| C-N | COC([NH])=O + [CH2]C(N)=O | 93.9 |
| C-C | [CH2]NC(=O)OC + N[C]=O | 82.2 |
| C-N | COC(=O)NC[C]=O + [NH2] (amino radical) | 100.9 |
| C-H | [CH2]OC(=O)NCC(N)=O + [H] (hydrogen atom) | 99.5 |
| N-H | COC(=O)[N]CC(N)=O + [H] (hydrogen atom) | 108.8 |
| C-H | COC(=O)N[CH]C(N)=O + [H] (hydrogen atom) | 84.8 |
| N-H | COC(=O)NCC([NH])=O + [H] (hydrogen atom) | 113.8 |

**CC=CC=CO**

| bond | radicals formed | enthalpy of homolysis (kcal/mol) |
| --- | --- | --- |
| C-C | [CH3] (methyl radical) + [CH]=CC=CO | 102.1 |
| C-C | [CH]=CC + [CH]=CO | 117.4 |
| C-O | [CH]=CC=CC + [OH] (hydroxyl radical) | 109.6 |
| C-H | [CH2]C=CC=CO + [H] (hydrogen atom) | 81.1 |
| C-H | C[C]=CC=CO + [H] (hydrogen atom) | 108.9 |
| C-H | CC=[C]C=CO + [H] (hydrogen atom) | 99.7 |
| C-H | CC=C[C]=CO + [H] (hydrogen atom) | 104.3 |
| C-H | CC=CC=[C]O + [H] (hydrogen atom) | 109.8 |
| O-H | CC=CC=C[O] + [H] (hydrogen atom) | 74.5 |

**O=C(O)CCCBr**

| bond | radicals formed | enthalpy of homolysis (kcal/mol) |
| --- | --- | --- |
| C-O | O=[C]CCCBr + [OH] (hydroxyl radical) | 110.0 |
| C-C | O=[C]O + [CH2]CCBr | 94.0 |
| C-C | [CH2]C(=O)O + [CH2]CBr | 84.8 |
| C-C | [CH2]CC(=O)O + [CH2]Br | 90.7 |
| C-Br | [CH2]CCC(=O)O + [Br] (bromine atom) | 72.0 |
| O-H | [O]C(=O)CCCBr + [H] (hydrogen atom) | 110.5 |
| C-H | O=C(O)[CH]CCBr + [H] (hydrogen atom) | 95.3 |
| C-H | O=C(O)C[CH]CBr + [H] (hydrogen atom) | 97.5 |
| C-H | O=C(O)CC[CH]Br + [H] (hydrogen atom) | 99.2 |

**CCCC(=O)N=CF**

| bond | radicals formed | enthalpy of homolysis (kcal/mol) |
| --- | --- | --- |
| C-C | [CH3] (methyl radical) + [CH2]CC(=O)N=CF | 89.7 |
| C-C | [CH2]C (ethyl radical) + [CH2]C(=O)N=CF | 84.3 |
| C-C | [CH2]CC + O=[C]N=CF | 86.6 |
| C-N | CCC[C]=O + [N]=CF | 84.7 |
| C-F | [CH]=NC(=O)CCC + [F] (fluorine atom) | 119.1 |
| C-H | [CH2]CCC(=O)N=CF + [H] (hydrogen atom) | 101.6 |
| C-H | C[CH]CC(=O)N=CF + [H] (hydrogen atom) | 98.9 |
| C-H | CC[CH]C(=O)N=CF + [H] (hydrogen atom) | 92.3 |
| C-H | CCCC(=O)N=[C]F + [H] (hydrogen atom) | 105.1 |

**C=Cc1cccc(F)n1**

| bond | radicals formed | enthalpy of homolysis (kcal/mol) |
| --- | --- | --- |
| C-C | [CH]=C (vinyl radical) + Fc1ccc[c]n1 | 114.3 |
| C-F | C=Cc1ccc[c]n1 + [F] (fluorine atom) | 126.2 |
| C-H | [CH]=Cc1cccc(F)n1 + [H] (hydrogen atom) | 111.9 |
| C-H | C=[C]c1cccc(F)n1 + [H] (hydrogen atom) | 106.2 |
| C-H | C=Cc1[c]ccc(F)n1 + [H] (hydrogen atom) | 114.6 |
| C-H | C=Cc1c[c]cc(F)n1 + [H] (hydrogen atom) | 112.9 |
| C-H | C=Cc1cc[c]c(F)n1 + [H] (hydrogen atom) | 115.4 |